**Isomers, computed (gas phase, 298.15 K, machine-learned potential, ±1.6 kJ/mol)**

C6H10O3S

isomer,relative enthalpy (kJ/mol)
CC(=O)/C=C/CS(C)(=O)=O,0
C[C@H](C=O)/C=C/S(C)(=O)=O,43
C=C/C=C/[C@H](O)S(C)(=O)=O,58
CO/C=C/[C@H](C=O)[S@@](C)=O,131
CO[C@H](C=O)/C=C/[S@](C)=O,151
C[S@](=O)/C=C/[C@H](O)[C@H]1CO1,184

C12H15ClF4O3S

isomer,relative enthalpy (kJ/mol)
CCOC#C[C@H]1O[C@](Cl)([C@H](F)CCO)[C@](C)(C(F)(F)F)S1,0
CCOC#C[C@H]1O[C@](Cl)([C@@H](F)CCO)[C@](C)(C(F)(F)F)S1,14
CCOC#C[C@H]1O[C@@](Cl)([C@H](F)CCO)[C@](C)(C(F)(F)F)S1,21
CCOC#C[C@H]1O[C@](Cl)([C@H](F)CCO)[C@@](C)(C(F)(F)F)S1,27